Computed enthalpies of isomers (gas phase, 298.15 K)

C16H17N3O2 (±0.3 kcal/mol):

isomer	ΔH relative to the lowest isomer listed (kcal/mol)
CN(C/C=N\O)c1ccc(NC(=O)c2ccccc2)cc1	0.4
CN(C/C=N/O)c1ccc(NC(=O)c2ccccc2)cc1	0.0

C7H12BNO4 (±0.2 kcal/mol):

isomer	ΔH relative to the lowest isomer listed (kcal/mol)
C=CO[C@@H](/C=C\NC(C)=O)B(O)O	0.0
C=CO[C@@H](/C=C/NC(C)=O)B(O)O	0.3

C12H14N4O (±0.7 kcal/mol):

isomer	ΔH relative to the lowest isomer listed (kcal/mol)
CO[C@@H](CCc1cncnc1)c1ccnnc1	46.9
CN(C)c1cccnc1OCc1cccnn1	48.0
CCOc1cncnc1CNc1ccccn1	15.2
N#C[C@@H]1C[C@@H]2CCC[C@@]21NC(=O)c1ncc[nH]1	2.7
O[C@@H](Cc1ccncn1)NCc1ccccn1	10.9
C[C@@H](/C=C/c1cccnc1)ONc1c[nH]cn1	61.3
CC(C)c1ccc(C(=O)Nc2cn[nH]n2)cc1	8.6
CN(c1ncccn1)[C@@H]1CCCc2ncoc21	11.8
CCOc1ccc(CNc2cnncn2)cc1	35.8
c1cc2ncc(/N=N/[C@@H]3CCCNC3)cc2o1	47.5
C(#C[C@@H]1C[C@H]2OCNC[C@H]2N1)c1ccnnc1	83.1
O[C@@H](c1ncc[nH]1)[C@H]1CNc2cccnc2C1	0.0